Calculated reaction enthalpies from bond strengths (gas phase, 298.15 K, bond dissociation enthalpies in kJ/mol, ±1.9 kJ/mol)

C#CCCC(N)=S + methane (C) -> C#CCCC + NC=S: ΔH 33 kJ/mol
  broken: C-C in C#CCCC(N)=S 360, C-H in methane (C) 438
  formed: C-C in C#CCCC 379, C-H in NC=S 386

C=CCC(N)=S + ammonia (N) -> NC(N)=S + propene (C=CC): ΔH -12 kJ/mol
  broken: C-C in C=CCC(N)=S 296, N-H in ammonia (N) 449
  formed: C-N in NC(N)=S 391, C-H in propene (C=CC) 366